Reaction thermochemistry (calculated, gas phase, 298.15 K, ±0.7 kcal/mol)

reaction	type	ΔH (kcal/mol)	Gibbs energy of reaction (kcal/mol)
C=C(C)C1CCC(CC)C1 + bromine, BrBr -> CCC1CCC(C(C)(Br)CBr)C1	addition of bromine to the C=C bond	-31.3	-18.7
C=C(C)C1CCC(CC)C1 + hydrogen bromide, Br -> CCC1CCC(C(C)CBr)C1	addition of hydrogen bromide to the C=C bond	-16.0	-4.8
C=C(C)C1CCC(CC)C1 + chlorine, ClCl -> C=C(C)C1CC(Cl)C(CC)C1 + hydrogen chloride, Cl	chlorination of a saturated carbon	-32.1	-30.9
C=C(C)C1CCC(CC)C1 + hydrogen chloride, Cl -> CCC1CCC(C(C)(C)Cl)C1	addition of hydrogen chloride to the C=C bond	-18.7	-6.8
C=C(C)C1CCC(Cl)C1 + hydrogen bromide, Br -> CC(CBr)C1CCC(Cl)C1	addition of hydrogen bromide to the C=C bond	-16.0	-4.5
C=C(C)C1CCC(Cl)C1 + hydrogen, [H][H] -> CC(C)C1CCC(Cl)C1	hydrogenation of the C=C bond	-28.9	-20.0
C=C(C)C1CCC(Cl)C1 + 1,3-butadiene, C=CC=C -> CC1(C2CCC(Cl)C2)CC=CCC1	Diels-Alder reaction with 1,3-butadiene	-37.9	-22.0
C=C(C)C1CCC(Cl)C1 + water, O -> CC(CO)C1CCC(Cl)C1	addition of water to the C=C bond	-6.5	4.7
C=C(C)C1CCC(c2ccc(Cl)cc2)C1 + hydrogen chloride, Cl -> CC(C)(Cl)C1CCC(c2ccc(Cl)cc2)C1	addition of hydrogen chloride to the C=C bond	-19.0	-7.6
C=C(C)C1CCC(c2ccc(Cl)cc2)C1 + chlorine, ClCl -> C=C(C)C1CCC(c2ccc(Cl)cc2Cl)C1 + hydrogen chloride, Cl	chlorination of the aromatic ring	-28.9	-28.1
C=C(C)C1CCC(c2ccc(Cl)cc2)C1 + water, O -> CC(CO)C1CCC(c2ccc(Cl)cc2)C1	addition of water to the C=C bond	-6.2	4.8
C=C(C)C1CCC(c2ccc(Cl)cc2)C1 + water, O -> CC(C)(O)C1CCC(c2ccc(Cl)cc2)C1	addition of water to the C=C bond	-13.2	-1.4